## Vibrations of CC(=O)O[C@@H]1CC[C@@H]([Si](C)(C)C)CC1, C11H22O2Si (computed, isolated molecules, harmonic)

Frequencies (harmonic, cm-1): 24, 40, 47, 65, 84, 110, 122, 148, 160, 161, 173, 187, 191, 214, 228, 272, 278, 289, 359, 386, 417, 458, 470, 542, 612, 627, 665, 675, 693, 698, 716, 762, 780, 800, 833, 859, 860, 880, 910, 914, 926, 977, 987, 1026, 1042, 1072, 1074, 1078, 1115, 1118, 1171, 1221, 1245, 1282, 1287, 1288, 1289, 1295, 1301, 1310, 1342, 1356, 1372, 1382, 1402, 1406, 1420, 1459, 1460, 1462, 1471, 1472, 1478, 1481, 1487, 1488, 1492, 1497, 1509, 1793, 2972, 3011, 3015, 3026, 3026, 3027, 3030, 3033, 3063, 3066, 3071, 3074, 3089, 3100, 3107, 3107, 3109, 3110, 3111, 3112, 3140, 3180
Zero-point energy: 823 kJ/mol
Entropy at 298.15 K (vibrations below 60 cm^-1 counted as 60): 569.6 J/(mol K)
Rotational constants (GHz): 1.551, 0.242, 0.232